## Electron affinities of radicals (calculated, gas phase, 298.15 K, machine-learned potential, ±2 kJ/mol)

radical,anion,electron affinity (kJ/mol)
[CH2]C(=O)NCC(C)CC(=O)O,[CH2-]C(=O)NCC(C)CC(=O)O,167
CC(=O)[N]CC(C)CC(=O)O,CC(=O)[N-]CC(C)CC(=O)O,347
CC(=O)NCC(C)[CH]C(=O)O,CC(=O)NCC(C)[CH-]C(=O)O,224
CC(=O)NCC(C)CC([O])=O,CC(=O)NCC(C)CC(=O)[O-],387
[C]#Cc1nc(NC(C)=O)co1,[C-]#Cc1nc(NC(C)=O)co1,348
C#Cc1nc([N]C(C)=O)co1,C#Cc1nc([N-]C(C)=O)co1,284
C#Cc1nc(NC([CH2])=O)co1,C#Cc1nc(NC([CH2-])=O)co1,196
C=CC(CC[O])OC=CSC,C=CC(CC[O-])OC=CSC,242
[O]N1CCC(Cc2ccccc2)CC1,[O-]N1CCC(Cc2ccccc2)CC1,61